## Isomers (computed, isolated molecules, 298.15 K, machine-learned potential, ±0.3 kcal/mol)

### C10H13N3O5S

isomer                                                   relative enthalpy (kcal/mol)
CO[C@@H]1C[C@H](C(=O)c2nc(O)ns2)C[C@]1(C)[N+](=O)[O-]    1.1
CO[C@@H]1C[C@@H](C(=O)c2nc(O)ns2)C[C@@]1(C)[N+](=O)[O-]  0.5
CO[C@@H]1C[C@H](C(=O)c2nc(O)ns2)C[C@@]1(C)[N+](=O)[O-]   0.0
CO[C@@H]1C[C@@H](C(=O)c2nc(O)ns2)C[C@]1(C)[N+](=O)[O-]   1.1

### C10H12N2O3

isomer                                relative enthalpy (kcal/mol)
O=C(Oc1cn[nH]c1)[C@@]12CCCO[C@@H]1C2  0.0
O=C(Oc1cn[nH]c1)[C@@]12CCCO[C@H]1C2   37.0